A relaxed molecule: computed positions (Å); atoms in the order of the SMILES, hydrogens last

C1: at (0.141, -2.289, 0.013)
O2: at (-0.092, -1.495, -1.138)
C3: at (0.559, -0.260, -1.075)
N4: at (-0.054, 0.642, -0.116)
C5: at (-1.267, 1.274, -0.494)
F6: at (-1.017, 2.397, -1.270)
C7: at (0.616, 0.945, 1.037)
O8: at (1.665, 0.455, 1.379)
O9: at (-0.044, 1.861, 1.777)
H10: at (-0.261, -1.816, 0.912)
H11: at (1.209, -2.460, 0.156)
H12: at (-0.366, -3.234, -0.151)
H13: at (1.605, -0.369, -0.796)
H14: at (0.471, 0.179, -2.066)
H15: at (-1.843, 0.583, -1.106)
H16: at (-1.824, 1.593, 0.378)
H17: at (0.504, 1.994, 2.558)

SMILES: COCN(CF)C(=O)O